Distorted molecules, computed positions (Å) and forces (eV/Å, ±0.009). Atoms in the order of the SMILES, hydrogens last

Nc1ccc([C@@H](O)/C=C/[SiH3])cc1

Energy above the relaxed shape: 2.745 eV

{"atoms": ["N", "C", "C", "C", "C", "C", "O", "C", "C", "Si", "C", "C", "H", "H", "H", "H", "H", "H", "H", "H", "H", "H", "H", "H", "H"],
 "positions": [[-0.202, 3.507, 2.762], [-0.03, 2.638, 1.747], [0.261, 1.154, 2.028], [0.42, 0.339, 1.025], [0.441, 0.652, -0.316], [0.584, -0.434, -1.429], [1.953, -0.891, -1.33], [-0.349, -1.431, -1.428], [0.047, -2.733, -1.121], [-1.24, -4.082, -1.05], [0.174, 1.964, -0.562], [-0.001, 2.934, 0.311], [-0.694, 4.352, 2.458], [-0.49, 3.226, 3.584], [0.215, 0.908, 3.019], [0.616, -0.724, 1.17], [0.53, 0.141, -2.385], [2.6, -0.138, -1.13], [-1.325, -1.174, -1.431], [1.015, -3.022, -1.079], [-2.564, -3.431, -1.221], [-1.105, -5.047, -2.07], [-1.265, -4.846, 0.235], [0.154, 2.363, -1.752], [-0.166, 4.025, 0.121]],
 "forces": [[0.867, 3.69, -5.025], [1.364, -5.024, -2.672], [-1.555, 7.027, 0.31], [1.182, -4.458, -2.122], [-1.161, -0.346, -0.802], [4.677, 6.281, -0.132], [1.074, 0.418, 0.222], [1.704, -6.703, 1.973], [-4.537, 1.704, -1.056], [-0.522, 1.029, 1.175], [0.548, 0.314, -7.372], [-1.016, 3.855, 6.183], [0.466, -0.371, 0.401], [-1.579, -2.08, 4.803], [0.118, -1.036, 2.28], [-0.136, 0.039, 0.63], [-0.212, -0.143, 0.409], [-2.019, -1.43, -0.491], [-3.015, 0.716, -0.307], [3.076, -0.236, 0.208], [0.07, -0.055, 0.046], [0.276, -0.913, -1.062], [0.125, 0.244, -0.178], [0.034, -1.304, 3.135], [0.168, -1.217, -0.56]]}

CC(C)(C)CCC=O

Energy above the relaxed shape: 1.332 eV

{"atoms": ["C", "C", "C", "C", "C", "C", "C", "O", "H", "H", "H", "H", "H", "H", "H", "H", "H", "H", "H", "H", "H", "H"],
 "positions": [[-0.011, 1.244, -1.327], [-0.528, 0.616, -0.033], [-2.053, 0.691, -0.021], [0.014, 1.396, 1.164], [-0.134, -0.864, 0.053], [1.358, -1.149, 0.049], [1.472, -2.563, 0.155], [0.87, -3.495, 0.242], [-0.351, 0.677, -2.196], [-0.38, 2.265, -1.426], [1.078, 1.284, -1.351], [-2.474, 0.154, -0.872], [-2.457, 0.248, 0.89], [-2.391, 1.727, -0.074], [1.104, 1.433, 1.165], [-0.312, 0.943, 2.103], [-0.349, 2.424, 1.143], [-0.566, -1.293, 0.959], [-0.593, -1.401, -0.78], [1.845, -0.782, -0.86], [1.875, -0.653, 0.876], [2.767, -2.853, 0.145]],
 "forces": [[-0.017, -0.049, 0.037], [-0.16, -0.01, -0.009], [-0.008, 0.049, -0.015], [-0.001, -0.039, 0.002], [-0.347, 0.981, -0.048], [-2.185, 2.149, -0.107], [11.686, 3.069, -0.534], [-6.95, -6.424, 0.671], [-0.003, 0.007, -0.01], [0.004, 0.007, -0.002], [0.022, 0.005, -0.007], [-0.004, -0.004, -0.006], [-0.003, 0.003, 0.012], [-0.014, -0.002, 0.003], [0.006, 0.006, 0.005], [0.002, 0.013, -0.007], [0.007, -0.008, -0.002], [-0.011, 0.023, 0.021], [-0.006, 0.011, -0.029], [0.02, -0.38, 0.048], [0.012, -0.379, 0.0], [-2.05, 0.976, -0.022]]}

CS(=O)(=O)[C@@H]1CC[C@H]1c1ccc(F)cc1

Energy above the relaxed shape: 6.965 eV

{"atoms": ["C", "S", "O", "O", "C", "C", "C", "C", "C", "C", "C", "C", "F", "C", "C", "H", "H", "H", "H", "H", "H", "H", "H", "H", "H", "H", "H", "H"],
 "positions": [[-2.332, -0.13, -1.614], [-0.95, -0.67, -2.444], [-1.1, -0.096, -3.768], [-0.885, -2.097, -2.205], [0.534, 0.003, -1.541], [1.97, -0.52, -2.242], [2.203, -0.659, -0.677], [0.792, -0.77, -0.194], [0.201, 0.013, 0.975], [0.589, 1.41, 1.267], [0.219, 1.914, 2.441], [-0.638, 1.297, 3.309], [-1.12, 1.936, 4.541], [-1.004, -0.092, 3.029], [-0.559, -0.812, 1.929], [-2.372, 1.052, -1.589], [-3.267, -0.409, -1.987], [-2.173, -0.356, -0.42], [0.343, 1.053, -1.547], [2.214, 0.084, -2.84], [1.764, -1.627, -2.613], [2.988, -1.467, -0.371], [2.567, 0.387, -0.492], [0.627, -1.68, -0.134], [1.119, 1.894, 0.617], [0.376, 3.059, 2.569], [-1.492, -0.587, 3.891], [-0.691, -1.646, 1.813]],
 "forces": [[0.688, 3.949, 5.452], [0.816, -0.583, -0.72], [0.811, -0.568, 0.454], [0.101, 0.333, -0.677], [-1.833, -3.284, -2.683], [-8.322, -11.13, 10.318], [5.235, 1.257, -0.062], [1.135, 10.333, -1.433], [1.236, -0.857, 1.369], [-3.329, -7.622, 1.007], [-1.165, 5.55, 2.213], [-1.36, -2.421, 1.367], [1.316, -1.65, -3.292], [-0.104, 1.422, 2.911], [3.913, 19.426, 1.03], [0.345, -2.185, -0.375], [-1.058, -1.093, -0.68], [-0.683, 0.105, -2.968], [0.507, 0.806, 0.549], [4.739, 8.351, -7.998], [0.37, 2.542, 0.166], [-1.353, 1.561, -0.267], [0.279, -1.065, 0.792], [-2.737, -8.3, -0.083], [2.996, 2.792, -3.534], [0.078, -2.114, 0.225], [-0.024, 0.195, -0.824], [-2.598, -15.751, -2.254]]}

C[S@@](=O)[C@@H]1CC[C@H](O)C1

Energy above the relaxed shape: 3.661 eV

{"atoms": ["C", "S", "O", "C", "C", "C", "C", "O", "C", "H", "H", "H", "H", "H", "H", "H", "H", "H", "H", "H", "H"],
 "positions": [[0.853, 2.547, 0.42], [1.508, 1.111, -0.044], [1.92, 0.375, 1.247], [0.056, 0.545, -0.629], [-1.133, 0.205, 0.291], [-1.607, -1.259, 0.11], [-0.281, -1.907, -0.269], [0.773, -2.248, 0.78], [0.518, -0.941, -1.247], [1.535, 3.246, 1.205], [0.469, 3.292, -0.304], [-0.087, 2.517, 1.27], [-0.296, 1.253, -1.399], [-0.759, 0.241, 1.251], [-1.971, 0.817, 0.267], [-1.938, -1.698, 0.868], [-2.157, -1.429, -0.903], [-0.31, -2.938, -0.794], [1.022, -1.42, 1.198], [0.071, -1.219, -2.267], [1.601, -1.048, -1.265]],
 "forces": [[-2.423, 7.248, 6.645], [3.885, -1.581, 2.2], [-0.932, 0.874, -1.835], [-2.912, -3.98, -3.35], [0.271, -1.533, -0.575], [4.86, 3.202, -8.931], [4.602, -2.493, -0.849], [-2.523, 0.207, -0.553], [-3.627, 0.264, -0.283], [-0.981, -2.072, -2.467], [0.535, -0.907, -0.184], [2.191, -0.754, -2.433], [0.539, -0.368, -0.017], [0.719, 0.201, 2.449], [-1.158, 1.688, -0.425], [-3.495, -3.335, 6.247], [0.147, 0.51, 2.086], [-0.59, 1.643, 0.903], [0.318, 0.338, 0.122], [0.786, 1.15, 1.075], [-0.21, -0.3, 0.175]]}